Geometry (computed, gas phase, Å, at the energy minimum)

C#Cc1cccc(OCC2CC2)c1, C12H12O:

25
C#Cc1cccc(OCC2CC2)c1
C -3.577 0.610 -3.236
C -1.073 -2.053 0.766
H -4.069 1.134 -4.017
C 3.263 2.122 0.913
H 1.318 0.904 -0.446
C -0.586 -0.816 0.336
O 0.519 -0.363 0.982
H 4.191 0.352 1.893
H -3.727 -2.351 -1.329
C -2.364 -0.697 -1.291
H 3.739 2.815 1.589
C 1.017 0.916 0.607
H -0.555 -2.561 1.567
H 0.230 1.665 0.733
H 3.136 2.486 -0.095
C -3.022 0.010 -2.347
H 3.568 0.036 0.211
H -2.566 -3.556 0.507
H -0.872 0.820 -1.047
C -2.194 -2.600 0.168
C 2.194 1.224 1.470
C -2.850 -1.930 -0.861
H 1.976 1.316 2.524
C -1.226 -0.135 -0.692
C 3.529 0.654 1.097

Rotational constants (GHz): 1.588, 0.386, 0.318

CO[C@H](Cl)CCl, C3H6Cl2O:

12
CO[C@H](Cl)CCl
H 0.216 -2.084 -0.799
C -0.881 1.308 0.827
H -1.061 -0.169 -0.749
O 0.635 -0.425 0.369
H 1.731 -2.101 0.135
H -0.084 1.785 1.389
Cl -1.885 0.375 1.963
H -1.515 2.052 0.359
Cl 0.464 1.459 -1.483
H 1.605 -1.100 -1.332
C 1.068 -1.488 -0.466
C -0.293 0.389 -0.213

Rotational constants (GHz): 3.314, 1.382, 1.019

C[Si](C)(C)c1nc(F)cc(O)c1C=O, C9H12FNO2Si:

26
C[Si](C)(C)c1nc(F)cc(O)c1C=O
C -2.240 2.369 0.616
C -0.229 0.560 0.009
H 1.343 -2.025 1.505
C -1.039 2.684 0.014
O -2.600 -1.744 1.500
H -0.779 -1.983 0.698
H 0.256 -1.333 -2.596
H 2.830 1.399 -0.568
C -1.595 -1.298 0.958
H 3.387 0.070 -1.597
F -0.828 3.959 -0.303
C -2.432 1.032 0.938
C 2.011 -1.312 1.023
H 0.041 -2.536 -1.326
H -3.518 -0.302 1.671
C -1.408 0.105 0.628
H 2.281 -0.556 1.761
C 0.735 -1.802 -1.736
H 2.922 -1.847 0.749
Si 1.272 -0.511 -0.496
N -0.059 1.861 -0.292
H 2.084 1.140 -2.136
O -3.567 0.668 1.524
C 2.510 0.632 -1.272
H -2.987 3.116 0.828
H 1.609 -2.345 -2.101

Rotational constants (GHz): 0.736, 0.526, 0.340

C=C(/C=C\C)CCO, C7H12O:

20
C=C(/C=C\C)CCO
H -2.567 -0.653 0.321
H 2.641 1.708 1.002
H -1.087 1.116 -1.251
C -1.591 -1.002 -0.015
H -2.249 -1.302 -2.048
H 0.882 -1.960 0.724
C -0.748 0.832 1.427
H 2.896 -0.852 0.342
H 1.256 1.723 -0.082
H 2.876 1.369 -0.701
C 0.847 -0.880 0.627
H -0.498 -1.127 -1.870
H 0.032 1.342 1.975
C 2.000 -0.243 0.384
C -1.468 -0.762 -1.516
H -1.751 1.231 1.490
C -0.498 -0.286 0.733
O -1.639 0.604 -1.848
C 2.194 1.218 0.135
H -1.528 -2.076 0.174

Rotational constants (GHz): 2.851, 1.304, 1.222

S[C@@H]1CC[C@@H](CCl)CC1, C7H13ClS:

22
S[C@@H]1CC[C@@H](CCl)CC1
H 0.543 -1.215 -1.126
C 1.319 0.676 0.733
H -1.868 0.371 -0.163
H 1.916 1.534 1.042
C 0.181 0.454 1.721
H 1.623 1.002 -1.378
S 0.780 0.270 3.426
H -1.830 -1.365 -0.431
H -0.430 1.361 1.768
C -0.700 -0.711 1.289
C -1.220 -0.513 -0.132
Cl -1.445 -1.491 -3.194
H -1.266 0.762 -2.572
H 0.254 0.115 -3.214
H -1.526 -0.829 1.989
H -0.108 -1.631 1.336
C 0.789 0.868 -0.685
C -0.572 -0.075 -2.534
H 0.190 1.784 -0.726
C -0.078 -0.313 -1.121
H 1.471 -0.856 3.211
H 1.978 -0.198 0.760

Rotational constants (GHz): 3.393, 0.463, 0.424

O=C(O)C/C=C\C(F)F, C5H6F2O2:

15
O=C(O)C/C=C\C(F)F
C 0.000 1.749 1.222
H -0.245 -0.591 -2.038
C -0.164 -1.669 -0.142
C -0.356 -1.585 -1.612
O 0.045 2.993 0.709
H -0.349 -2.649 0.276
H 1.603 0.888 0.189
H 0.140 0.996 -0.753
O -0.385 1.512 2.335
F -1.596 -2.041 -1.940
H 0.314 -0.858 1.710
C 0.521 0.738 0.232
F 0.534 -2.404 -2.241
C 0.211 -0.665 0.650
H -0.271 3.587 1.402

Rotational constants (GHz): 3.775, 0.628, 0.613